Arch cut from zinc sulfide, Zn10S10, calculated

Root-mean-square spreads of the atoms along three axes (Å): as cut 5.6 × 2.6 × 0.9, relaxed 2.3 × 1.8 × 1.5

Energy released: 22.9 eV, ±2%

* * *

Bracelet cut from silver, Ag54

Root-mean-square spreads of the atoms along three axes (Å): as cut 6.1 × 5.6 × 1.2, relaxed 3.3 × 2.9 × 1.9

Energy released: 27.4 eV, error not measured

* * *

Spider cut from calcium oxide, Ca28O28

Root-mean-square spreads of the atoms along three axes (Å): as cut 4.4 × 4.2 × 2.0, relaxed 4.2 × 2.6 × 1.8

Energy released: 76.4 eV, ±2%

* * *

Spider cut from silicon carbide, C19H46Si19, heated, 1.5 ps at each temperature

| temperature (K) | bonds left from before heating | pieces | outcome |
| --- | --- | --- | --- |
| 300 | 100% | 1 | holds its shape |
| 700 | 100% | 1 | holds its shape |
| 1100 | 100% | 1 | holds its shape |
| 1600 | 100% | 1 | holds its shape |
| 2200 | 100% | 1 | holds its shape |